**Computed geometry and vibrations (isolated molecules, Å, at the energy minimum)**

CC(=O)[C@@H]1C[C@H]1/C=C\CC(=O)O, C9H12O3:

24
C9H12O3
C 0.1688 -2.4590 -1.5611
C -0.7543 -2.0096 -0.4645
O -1.9388 -2.2832 -0.4523
C -0.1445 -1.1933 0.6193
C -0.6943 -1.3747 2.0170
C -1.0320 -0.1399 1.2628
C -0.4379 1.1643 1.6582
C -0.0504 2.1113 0.8003
C -0.1466 1.9759 -0.6951
C 1.2197 1.7544 -1.2876
O 1.6264 0.7200 -1.7504
O 1.9789 2.8661 -1.2202
H 0.6557 -1.5896 -2.0041
H 0.9561 -3.0839 -1.1368
H -0.3845 -3.0175 -2.3093
H 0.9028 -0.9493 0.5168
H 0.0130 -1.2909 2.8291
H -1.4663 -2.1219 2.1217
H -2.0322 -0.1194 0.8461
H -0.3275 1.3556 2.7196
H 0.3778 3.0305 1.1778
H -0.7704 1.1327 -0.9754
H -0.5597 2.8895 -1.1232
H 2.8401 2.6318 -1.5887

Vibrational wavenumbers, cm⁻¹: 12, 36, 53, 76, 89, 130, 166, 205, 227, 295, 347, 374, 428, 486, 569, 588, 601, 619, 629, 718, 748, 798, 830, 893, 905, 949, 961, 967, 995, 997, 1040, 1059, 1082, 1112, 1121, 1148, 1178, 1206, 1232, 1241, 1266, 1310, 1338, 1381, 1390, 1414, 1450, 1477, 1481, 1484, 1491, 1698, 1754, 1810, 3040, 3069, 3112, 3142, 3148, 3149, 3154, 3164, 3185, 3191, 3243, 3770
Zero-point energy: 516 kJ/mol
Entropy at 298.15 K (vibrations below 60 cm^-1 counted as 60): 471.8 J/(mol K)
Rotational constants (GHz): 1.337, 0.642, 0.486

C=C(CO/C=C/c1ccccc1)C(=O)OC, C13H14O3:

30
C13H14O3
C -1.8298 3.2919 -0.2668
C -0.8739 2.7195 0.4655
C -0.3691 1.3248 0.2565
O -1.0642 0.7382 -0.8241
C -0.7332 -0.5437 -1.1094
C 0.1954 -1.2970 -0.5058
C 0.4745 -2.6863 -0.8902
C 1.7433 -3.2183 -0.6418
C 2.0573 -4.5222 -1.0040
C 1.1042 -5.3249 -1.6198
C -0.1682 -4.8138 -1.8577
C -0.4827 -3.5124 -1.4897
C -0.2005 3.4216 1.5858
O 0.6613 2.9051 2.2589
O -0.6372 4.6723 1.7787
C -0.0053 5.3533 2.8681
H -2.2990 2.7498 -1.0729
H -2.1444 4.3025 -0.0589
H -0.5132 0.7325 1.1644
H 0.7049 1.3453 0.0521
H -1.3264 -0.9118 -1.9342
H 0.8115 -0.8832 0.2803
H 2.4914 -2.5975 -0.1661
H 3.0461 -4.9096 -0.8029
H 1.3446 -6.3405 -1.8998
H -0.9243 -5.4371 -2.3144
H -1.4872 -3.1428 -1.6447
H -0.4476 6.3422 2.8872
H 1.0673 5.4134 2.7049
H -0.1956 4.8288 3.8007

Vibrational wavenumbers, cm⁻¹: 24, 33, 47, 58, 88, 113, 131, 149, 168, 184, 247, 262, 313, 344, 366, 390, 410, 424, 468, 518, 545, 628, 652, 662, 706, 716, 760, 832, 840, 854, 869, 888, 926, 958, 964, 978, 985, 1002, 1012, 1018, 1046, 1052, 1056, 1100, 1172, 1182, 1186, 1202, 1207, 1228, 1268, 1271, 1310, 1340, 1353, 1361, 1369, 1433, 1448, 1482, 1485, 1497, 1504, 1508, 1533, 1624, 1652, 1687, 1698, 1769, 3022, 3061, 3067, 3150, 3173, 3175, 3178, 3181, 3188, 3192, 3196, 3205, 3208, 3274
Zero-point energy: 639 kJ/mol
Entropy at 298.15 K (vibrations below 60 cm^-1 counted as 60): 529.9 J/(mol K)
Rotational constants (GHz): 1.764, 0.161, 0.149